One bond to hydrogen stretched or pressed: calculated positions (Å) and forces (eV/Å, ±0.009); atoms in the order of the SMILES, hydrogens last

molecule,bond,relaxed length (Å),length (Å),"force on H, away from its neighbour (eV/Å)",energy above the relaxed shape (eV)
C=C[C@H](Cl)OC/C=C/F,C7–H16,1.08,1.40,-4.80,1.04
CO/C(CF)=N/Cc1ccc(N)cc1,N12–H24,1.01,0.92,4.73,0.17

C=C[C@H](Cl)OC/C=C/F

atom x y z Fx Fy Fz
C1 1.09 -2.77 0.56 0.00 0.04 0.01
C2 1.39 -1.54 0.98 0.00 -0.05 0.00
C3 0.53 -0.35 0.73 0.05 0.04 -0.03
Cl4 0.14 0.41 2.35 -0.01 0.00 0.01
O5 -0.62 -0.70 0.06 -0.07 0.02 0.01
C6 -1.44 0.39 -0.35 0.08 -0.23 -0.24
C7 -0.76 1.29 -1.33 0.96 -1.55 -3.67
C8 -0.48 2.55 -1.01 0.16 -0.06 -0.48
F9 0.12 3.38 -1.88 -0.01 0.04 0.05
H10 0.18 -2.97 0.01 0.01 0.00 0.00
H11 1.75 -3.59 0.76 0.00 0.00 0.00
H12 2.30 -1.34 1.53 -0.02 0.00 -0.01
H13 1.07 0.45 0.22 -0.01 -0.02 0.01
H14 -2.31 -0.08 -0.79 0.00 0.01 0.01
H15 -1.75 0.96 0.53 0.03 0.05 -0.02
H16 -0.41 0.79 -2.59 -1.16 1.76 4.31
H17 -0.70 3.02 -0.07 -0.03 -0.05 0.05

CO/C(CF)=N/Cc1ccc(N)cc1

atom x y z Fx Fy Fz
C1 -3.03 -1.63 -1.84 0.00 -0.02 -0.03
O2 -2.32 -0.71 -2.65 0.01 0.03 0.02
C3 -1.62 0.23 -1.98 0.00 -0.01 -0.01
C4 -0.92 1.16 -2.95 0.03 -0.01 0.01
F5 0.45 1.11 -2.76 -0.02 0.00 0.00
N6 -1.61 0.27 -0.72 0.00 -0.02 -0.03
C7 -0.84 1.30 -0.02 -0.01 0.01 0.01
C8 0.28 0.66 0.77 0.01 -0.02 0.01
C9 1.60 0.72 0.33 -0.01 0.01 0.02
C10 2.62 0.11 1.05 0.01 -0.02 0.03
C11 2.33 -0.57 2.24 -0.06 -0.05 -0.01
N12 3.35 -1.23 2.94 -4.19 -1.68 0.75
C13 1.01 -0.63 2.68 -0.01 0.00 0.00
C14 0.00 -0.02 1.95 0.02 0.02 -0.02
H15 -3.52 -2.31 -2.53 0.00 0.00 0.01
H16 -2.34 -2.17 -1.19 0.00 0.00 0.00
H17 -3.76 -1.11 -1.22 -0.01 0.01 0.01
H18 -1.14 0.84 -3.97 0.00 -0.01 -0.01
H19 -1.25 2.18 -2.81 0.00 0.01 0.00
H20 -1.52 1.80 0.66 0.00 0.01 -0.01
H21 -0.42 2.05 -0.69 0.00 0.00 0.00
H22 1.83 1.23 -0.59 0.00 0.00 -0.01
H23 3.64 0.16 0.70 0.00 0.00 -0.01
H24 4.19 -0.87 2.81 4.32 1.78 -0.71
H25 3.15 -1.35 3.92 -0.07 -0.05 -0.04
H26 0.78 -1.17 3.59 0.00 0.00 0.00
H27 -1.02 -0.09 2.30 -0.02 0.00 0.01